Calculated heats of reaction (gas phase, 298.15 K, from a machine-learned potential, ±3 kJ/mol):

reaction: reaction enthalpy (kJ/mol)
C#CCCC(C)CC + ClCl ⇌ C#CC(Cl)CC(C)CC + Cl: -113.3
C#CCCC(C)CN + ClCl ⇌ C#CC(Cl)CC(C)CN + Cl: -115.9